## Electron affinities of radicals (computed, isolated molecules, 298.15 K, ±0.4 kcal/mol)

| radical | anion | electron affinity (kcal/mol) |
| --- | --- | --- |
| [NH]c1ccc(C2C=N2)cc1 | [NH-]c1ccc(C2C=N2)cc1 | 40.9 |
| [S]C1C=N1 | [S-]C1C=N1 | 51.7 |